## Enthalpies of isomers of C17H19F2NO3S (calculated, gas phase, 298.15 K, ±0.3 kcal/mol)

isomer	relative enthalpy (kcal/mol)
O=C(CC(F)(F)c1ccc([N+](=O)[O-])cc1)[C@H]1CS[C@@H]2CCC[C@H]2C1	0.0
O=C(CC(F)(F)c1ccc([N+](=O)[O-])cc1)[C@H]1CS[C@H]2CCC[C@@H]2C1	0.9
O=C(CC(F)(F)c1ccc([N+](=O)[O-])cc1)[C@H]1CS[C@@H]2CCC[C@@H]2C1	1.3
O=C(CC(F)(F)c1ccc([N+](=O)[O-])cc1)[C@H]1CS[C@H]2CCC[C@H]2C1	2.3